Geometry and vibrations of CC(C)c1cnc([N+](=O)[O-])cn1, C7H9N3O2 (calculated, gas phase, Å, at the energy minimum)

Vibrational wavenumbers, cm⁻¹: 24, 42, 70, 157, 191, 230, 248, 265, 300, 357, 391, 423, 482, 537, 557, 640, 653, 730, 800, 815, 878, 916, 935, 944, 968, 981, 1044, 1090, 1137, 1166, 1191, 1213, 1264, 1311, 1343, 1347, 1381, 1401, 1417, 1420, 1494, 1494, 1499, 1510, 1523, 1584, 1602, 1641, 3040, 3041, 3046, 3119, 3121, 3126, 3130, 3186, 3230
Zero-point energy: 102.4 kcal/mol
Entropy at 298.15 K (vibrations below 60 cm^-1 counted as 60): 435.4 J/(mol K)
Rotational constants (GHz): 2.730, 0.482, 0.448

21
CC(C)c1cnc([N+](=O)[O-])cn1
H -1.6342 -1.4932 -0.9152
N 0.4405 3.1880 2.2912
O 1.6196 3.5035 2.3994
H 0.9827 -0.8865 -2.3604
H -0.2081 -2.7613 0.6863
C -1.3189 0.5780 0.5750
N 0.9859 0.2665 0.0861
H 1.2126 -2.3976 -0.2982
H -2.3483 0.2648 0.4621
C 0.1631 2.0002 1.4509
C -0.2859 -0.1215 -0.0564
N -1.0967 1.6470 1.3345
C 1.2196 1.3351 0.8448
C -0.5547 -1.3272 -0.9138
C 0.1356 -2.5569 -0.3271
H -0.0695 -3.4317 -0.9423
H -0.2985 -1.9440 -2.9665
C -0.0900 -1.0735 -2.3463
H -0.5944 -0.2123 -2.7831
O -0.4988 3.7572 2.8059
H 2.2385 1.6653 0.9730